**Bonds broken and formed (calculated, gas phase, 298.15 K, bond dissociation enthalpies in kJ/mol, ±2 kJ/mol)**

C=CC=NC(C)=O + water (O) -> C=CC=NC(=O)O + methane (C); broken C-C in C=CC=NC(C)=O 270, O-H in water (O) 496; formed C-O in C=CC=NC(=O)O 354, C-H in methane (C) 438; ΔH 766 - 792 = -26 kJ/mol

C#CCCCC1CC1 + hydrogen bromide (Br) -> bromoacetylene (C#CBr) + CCCC1CC1; broken C-C in C#CCCCC1CC1 525, Br-H in hydrogen bromide (Br) 365; formed C-Br in bromoacetylene (C#CBr) 399, C-H in CCCC1CC1 424; ΔH 890 - 823 = 67 kJ/mol